**Enthalpies of homolysis (computed, isolated molecules, 298.15 K, ±0.5 kcal/mol)**

O=Cc1cnncn1:

bond: radicals formed; enthalpy of homolysis (kcal/mol)
C-H: O=Cc1cnn[c]n1 + [H]; 110.9
C-H: O=Cc1[c]nncn1 + [H]; 110.8
C-H: O=[C]c1cnncn1 + [H]; 93.7
C-C: [CH]=O + [c]1cnncn1; 88.9

NCCOC(=O)CC(=O)O:

O-H: NCCOC(=O)CC([O])=O + [H]; 111.8
C-O: NCCOC(=O)C[C]=O + [OH]; 110.4
C-O: NCC[O] + O=[C]CC(=O)O; 102.5
N-H: [NH]CCOC(=O)CC(=O)O + [H]; 102.0
C-H: NC[CH]OC(=O)CC(=O)O + [H]; 101.7
C-H: NCCOC(=O)[CH]C(=O)O + [H]; 94.5
C-O: [CH2]CN + [O]C(=O)CC(=O)O; 94.2
C-H: N[CH]COC(=O)CC(=O)O + [H]; 92.6
C-C: NCCO[C]=O + [CH2]C(=O)O; 88.8
C-N: [NH2] + [CH2]COC(=O)CC(=O)O; 88.5
C-C: [CH2]C(=O)OCCN + O=[C]O; 88.4
C-C: [CH2]N + [CH2]OC(=O)CC(=O)O; 85.6

Cc1nnc(C(C)C)o1:

C-C: [CH3] + CC(C)c1nn[c]o1; 115.6
C-C: Cc1nn[c]o1 + C[CH]C; 113.3
C-H: [CH2]C(C)c1nnc(C)o1 + [H]; 103.0
C-H: [CH2]c1nnc(C(C)C)o1 + [H]; 92.3
C-H: C[C](C)c1nnc(C)o1 + [H]; 85.9
C-C: C[CH]c1nnc(C)o1 + [CH3]; 77.9

C=CCCC(=O)OC=C:

C-H: [CH]=COC(=O)CCC=C + [H]; 114.1
C-H: C=[C]OC(=O)CCC=C + [H]; 112.8
C-H: [CH]=CCCC(=O)OC=C + [H]; 111.1
C-H: C=[C]CCC(=O)OC=C + [H]; 108.1
C-O: C=CCCC([O])=O + [CH]=C; 100.9
C-C: [CH]=C + [CH2]CC(=O)OC=C; 100.5
C-C: [CH2]CC=C + C=CO[C]=O; 94.2
C-H: C=CC[CH]C(=O)OC=C + [H]; 94.1
C-H: C=C[CH]CC(=O)OC=C + [H]; 85.6
C-O: C=CCC[C]=O + C=C[O]; 76.3
C-C: [CH2]C=C + [CH2]C(=O)OC=C; 71.3

C=Cc1nc2ccc(O)cc2[nH]1:

C-C: [CH]=C + Oc1ccc2n[c][nH]c2c1; 122.2
C-H: C=Cc1nc2ccc(O)[c]c2[nH]1 + [H]; 114.6
C-H: C=Cc1nc2[c]cc(O)cc2[nH]1 + [H]; 114.6
C-H: C=Cc1nc2c[c]c(O)cc2[nH]1 + [H]; 113.6
C-O: C=Cc1nc2cc[c]cc2[nH]1 + [OH]; 111.1
C-H: [CH]=Cc1nc2ccc(O)cc2[nH]1 + [H]; 110.8
C-H: C=[C]c1nc2ccc(O)cc2[nH]1 + [H]; 106.6
N-H: C=CC1=Nc2ccc(O)cc2[N]1 + [H]; 91.9
O-H: C=Cc1nc2ccc([O])cc2[nH]1 + [H]; 83.1

O=C(C=CC[N+](=O)[O-])C[N+](=O)[O-]:

C-H: O=C([C]=CC[N+](=O)[O-])C[N+](=O)[O-] + [H]; 112.5
C-H: O=C(C=[C]C[N+](=O)[O-])C[N+](=O)[O-] + [H]; 110.7
C-C: [CH]=CC(=O)C[N+](=O)[O-] + [CH2][N+](=O)[O-]; 98.8
C-C: O=[C]C[N+](=O)[O-] + [CH]=CC[N+](=O)[O-]; 96.5
C-H: O=C([CH][N+](=O)[O-])C=CC[N+](=O)[O-] + [H]; 95.8
C-H: O=C(C=C[CH][N+](=O)[O-])C[N+](=O)[O-] + [H]; 83.0
C-C: O=[C]C=CC[N+](=O)[O-] + [CH2][N+](=O)[O-]; 79.7
C-N: [CH2]C(=O)C=CC[N+](=O)[O-] + O=[N+][O-]; 49.5
C-N: [CH2]C=CC(=O)C[N+](=O)[O-] + O=[N+][O-]; 39.8

CSc1cncc(-c2ccccc2)c1:

C-C: CSc1c[c]cnc1 + [c]1ccccc1; 118.3
C-H: CSc1cncc(-c2cc[c]cc2)c1 + [H]; 113.0
C-H: CSc1cncc(-c2c[c]ccc2)c1 + [H]; 112.7
C-H: CSc1cncc(-c2[c]cccc2)c1 + [H]; 112.6
C-H: CSc1[c]c(-c2ccccc2)cnc1 + [H]; 111.6
C-H: CSc1cn[c]c(-c2ccccc2)c1 + [H]; 107.1
C-H: CSc1[c]ncc(-c2ccccc2)c1 + [H]; 106.5
C-H: [CH2]Sc1cncc(-c2ccccc2)c1 + [H]; 94.3
C-S: C[S] + [c]1cncc(-c2ccccc2)c1; 86.4
C-S: [CH3] + [S]c1cncc(-c2ccccc2)c1; 67.5

CCNS(=O)(=O)c1cccc(O)c1:

C-H: CCNS(=O)(=O)c1[c]ccc(O)c1 + [H]; 115.2
C-H: CCNS(=O)(=O)c1[c]c(O)ccc1 + [H]; 115.1
C-H: CCNS(=O)(=O)c1cc[c]c(O)c1 + [H]; 114.1
C-H: CCNS(=O)(=O)c1c[c]cc(O)c1 + [H]; 113.1
C-O: CCNS(=O)(=O)c1c[c]ccc1 + [OH]; 112.0
C-H: [CH2]CNS(=O)(=O)c1cccc(O)c1 + [H]; 102.2
N-H: CC[N]S(=O)(=O)c1cccc(O)c1 + [H]; 100.9
C-H: C[CH]NS(=O)(=O)c1cccc(O)c1 + [H]; 94.4
C-N: [CH2]C + [NH]S(=O)(=O)c1cccc(O)c1; 91.9
O-H: CCNS(=O)(=O)c1cccc([O])c1 + [H]; 89.6
C-C: [CH3] + [CH2]NS(=O)(=O)c1cccc(O)c1; 85.9
C-S: CCN[S](=O)=O + Oc1c[c]ccc1; 84.8
N-S: CC[NH] + O=[S](=O)c1cccc(O)c1; 74.5